Computed reaction thermochemistry (gas phase, 298.15 K, ±0.6 kcal/mol):

reaction: type; ΔH (kcal/mol); Gibbs energy of reaction (kcal/mol)
- N#CCCC(=S)OCN + ClCl = N#CCC(Cl)C(=S)OCN + Cl: chlorination of a saturated carbon; -26.7; -25.6
- N#CCCC(=S)OCN + C = CC#N + CCC(=S)OCN: exchange of groups with methane; 0.5; -0.7
- N#CCCC(=S)OCN + C = CCCC#N + NCOC=S: exchange of groups with methane; 6.8; 5.1
- N#CCCC(=S)OCN + O = NCOC(=S)CCC(N)=O: addition of water to the C≡N bond; -19.0; -7.3
- N#CCCC(=S)OCN + ClCl = N#CC(Cl)CC(=S)OCN + Cl: chlorination of a saturated carbon; -24.6; -23.5
- CSc1coc(OC(C)=O)n1 + ClCl = CC(=O)Oc1nc(SCCl)co1 + Cl: chlorination of a saturated carbon; -26.8; -25.8
- CSc1coc(OC(C)=O)n1 + OO = CC(=O)Oc1nc(S(C)=O)co1 + O: oxidation of the sulfur atom with hydrogen peroxide; -49.0; -47.3
- CSc1coc(OC(C)=O)n1 + O = CC(=O)O + CSc1coc(O)n1: hydrolysis of the C(=O)-O bond; -6.5; -7.7
- CSc1coc(OC(C)=O)n1 + ClCl = CSc1coc(OC(=O)CCl)n1 + Cl: chlorination of a saturated carbon; -21.0; -19.8
- CSc1coc(OC(C)=O)n1 + C = CC + CSc1coc(OC=O)n1: exchange of groups with methane; 11.3; 10.9
- CSc1coc(OC(C)=O)n1 + O[N+](=O)[O-] = CSc1nc(OC(C)=O)oc1[N+](=O)[O-] + O: nitration of the aromatic ring with nitric acid; -24.3; -22.6
- CSc1coc(OC(C)=O)n1 + ClCl = CSc1nc(OC(C)=O)oc1Cl + Cl: chlorination of the aromatic ring; -24.9; -24.4
- C#CCCC=O + OO = C#CCCC(=O)O + O: oxidation of the C(=O)-H group with hydrogen peroxide; -88.5; -87.4
- C#CCCC=O + CN = C#CCCC=NC + O: imine formation with methylamine; -5.2; -3.8
- C#CCCC=O + C#N = C#CCCC(O)C#N: addition of hydrogen cyanide to the carbonyl group; -13.7; -1.9
- C#CCCC=O + O = C#CCCC(O)O: hydration of the carbonyl group; -7.8; 4.3
- C#CCCC=O + ClCl = C#CC(Cl)CC=O + Cl: chlorination of a saturated carbon; -24.9; -24.4
- C#CCCC=O + C = C#CCC + CC=O: exchange of groups with methane; 2.5; 0.5
- C#CCCC=O + [H][H] = C#CCCCO: hydrogenation of the C=O bond; -17.1; -8.4
- C#CCCC=O + CO = C#CCCC(O)OC: addition of methanol to the carbonyl group; -12.5; 0.9
- NC1CCCCC1C(=O)O + CO = COC(=O)C1CCCCC1N + O: esterification with methanol; -4.7; -3.9
- NC1CCCCC1C(=O)O + C = CC1CCCCC1N + O=CO: exchange of groups with methane; 10.8; 8.4
- NC1CCCCC1C(=O)O + CN = CNC(=O)C1CCCCC1N + O: condensation of the acid with methylamine; -6.6; -5.9
- NC1CCCCC1C(=O)O = NC1CCCCC1 + O=C=O: loss of carbon dioxide; -3.9; -15.2
- NC1CCCCC1C(=O)O + ClCl = NC1CCCC(Cl)C1C(=O)O + Cl: chlorination of a saturated carbon; -30.2; -29.3
- NC1CCCCC1C(=O)O + ClCl = NC1(Cl)CCCCC1C(=O)O + Cl: chlorination of a saturated carbon; -34.7; -33.8